## Heats of reaction (computed, gas phase, 298.15 K, ±3 kJ/mol)

reaction	type	reaction enthalpy (kJ/mol)
C=C(CCl)C1NC1[N+](=O)[O-] + Cl (hydrogen chloride) → C=C(C)C1NC1[N+](=O)[O-] + ClCl (chlorine)	reverse of the chlorination of a saturated carbon	111.5
CC(C)(Cl)C1NC1[N+](=O)[O-] → C=C(C)C1NC1[N+](=O)[O-] + Cl (hydrogen chloride)	reverse of the addition of hydrogen chloride to the C=C bond	67.9
CCCCSC + O=C=O (carbon dioxide) → CCC(CSC)C(=O)O	reverse of the loss of carbon dioxide	23.1
CCC(CSC)C(=O)OC + O (water) → CCC(CSC)C(=O)O + CO (methanol)	reverse of the esterification with methanol	23.0
NCOC(=O)C1(N)C(N)CCNC1Cl + O=C(O)CO → NCOC(=O)C1(N)C(Cl)NCCC1NC(=O)CO + O (water)	reverse of the hydrolysis of the C(=O)-N bond	-42.9
CC(=O)NC1CCNC(Cl)C1(N)C(=O)OCN + CO (methanol) → NCOC(=O)C1(N)C(Cl)NCCC1NC(=O)CO + C (methane)	reverse of the exchange of groups with methane	-36.7
O=C1C=CC(=NO)C(Cc2ccccc2)=C1 + O (water) → O=C1C=CC(=O)C(Cc2ccccc2)=C1 + NO (hydroxylamine)	reverse of the oxime formation	62.4
O=C1C=CC(=O)C(Cc2ccccc2)C1 → O=C1C=CC(=O)C(Cc2ccccc2)=C1 + [H][H] (hydrogen)	reverse of the hydrogenation of the C=C bond	92.8
C=CCN1CC2C=CC1CC2 → C=CCN1C=CC=CC1 + C=C (ethylene)	reverse of the Diels-Alder reaction with ethylene	115.5
O=[N+]([O-])c1ccc(S)c2cc(F)ccc12 + O (water) → Fc1ccc2cccc(S)c2c1 + O[N+](=O)[O-] (nitric acid)	reverse of the nitration of the aromatic ring with nitric acid	108.0
O=[N+]([O-])c1cc(F)cc2c(S)cccc12 + O (water) → Fc1ccc2cccc(S)c2c1 + O[N+](=O)[O-] (nitric acid)	reverse of the nitration of the aromatic ring with nitric acid	103.7
CNC(=O)c1cc2nnncc2cn1 + O (water) → O=C(O)c1cc2nnncc2cn1 + CN (methylamine)	reverse of the condensation of the acid with methylamine	46.4
COC(=O)c1cc2nnncc2cn1 + O (water) → O=C(O)c1cc2nnncc2cn1 + CO (methanol)	reverse of the esterification with methanol	13.7
CF (fluoromethane) + COCC(=O)OC(C)C → COCC(=O)OC(C)CF + C (methane)	reverse of the exchange of groups with methane	-16.5
COCC(=O)OC(C)C(F)Cl + Cl (hydrogen chloride) → COCC(=O)OC(C)CF + ClCl (chlorine)	reverse of the chlorination of a saturated carbon	127.3
ONC1COC(CCl)C1 + Cl (hydrogen chloride) → CC1CC(NO)CO1 + ClCl (chlorine)	reverse of the chlorination of a saturated carbon	113.7
CC1CC(NO)C(Cl)O1 + Cl (hydrogen chloride) → CC1CC(NO)CO1 + ClCl (chlorine)	reverse of the chlorination of a saturated carbon	144.1
NC(=O)C1COCC1Br → NC(=O)C1C=COC1 + Br (hydrogen bromide)	reverse of the addition of hydrogen bromide to the C=C bond	50.6
N (ammonia) + O=C(O)C1C=COC1 → NC(=O)C1C=COC1 + O (water)	reverse of the hydrolysis of the C(=O)-N bond	-6.7
COC(CCCl)OC#N → C=CC(OC)OC#N + Cl (hydrogen chloride)	reverse of the addition of hydrogen chloride to the C=C bond	68.9
COC(CCBr)OC#N → C=CC(OC)OC#N + Br (hydrogen bromide)	reverse of the addition of hydrogen bromide to the C=C bond	82.3
OCc1cccc(C=CC(F)F)c1 + Cl (hydrogen chloride) → FC(F)C=Cc1cccc(CCl)c1 + O (water)	reverse of the exchange of chlorine for hydroxyl	-23.4
FC(F)C=Cc1cccc(CCl)c1Cl + Cl (hydrogen chloride) → FC(F)C=Cc1cccc(CCl)c1 + ClCl (chlorine)	reverse of the chlorination of the aromatic ring	117.5